Effects of one substituent, calculated (gas phase, 298.15 K, from a machine-learned potential, ±2 kJ/mol):

Bond dissociation enthalpy:

substituent: molecule, product, bond dissociation enthalpy (kJ/mol)
hydroxy: O=C(O)C(O)C(=O)OCO, O=C(O)[C](O)C(=O)OCO + [H], 322
bromo: O=C(O)C(O)C(=O)OCBr, O=C(O)[C](O)C(=O)OCBr + [H], 323
H: COC(=O)C(O)C(=O)O, COC(=O)[C](O)C(=O)O + [H], 324
trifluoromethyl: O=C(O)C(O)C(=O)OCC(F)(F)F, O=C(O)[C](O)C(=O)OCC(F)(F)F + [H], 324
phenyl: O=C(O)C(O)C(=O)OCc1ccccc1, O=C(O)[C](O)C(=O)OCc1ccccc1 + [H], 325
amino: NCOC(=O)C(O)C(=O)O, NCOC(=O)[C](O)C(=O)O + [H], 325
methyl: CCOC(=O)C(O)C(=O)O, CCOC(=O)[C](O)C(=O)O + [H], 325
hydroxymethyl: O=C(O)C(O)C(=O)OCCO, O=C(O)[C](O)C(=O)OCCO + [H], 348
nitro: O=C(O)C(O)C(=O)OC[N+](=O)[O-], O=C(O)[C](O)C(=O)OC[N+](=O)[O-] + [H], 351
ethyl: CCCOC(=O)C(O)C(=O)O, CCCOC(=O)[C](O)C(=O)O + [H], 352
methylsulfonyl: CS(=O)(=O)COC(=O)C(O)C(=O)O, CS(=O)(=O)COC(=O)[C](O)C(=O)O + [H], 353
methoxy: COCOC(=O)C(O)C(=O)O, COCOC(=O)[C](O)C(=O)O + [H], 355

Deprotonation enthalpy:

substituent: molecule, product, deprotonation enthalpy (kJ/mol)
nitro: O=CCOC(=O)C[N+](=O)[O-], O=C[CH-]OC(=O)C[N+](=O)[O-], 1424
trifluoromethyl: O=CCOC(=O)CC(F)(F)F, O=C[CH-]OC(=O)CC(F)(F)F, 1441
azido: [N-]=[N+]=NCC(=O)OCC=O, [N-]=[N+]=NCC(=O)O[CH-]C=O, 1468
2-furyl: O=CCOC(=O)Cc1ccco1, O=C[CH-]OC(=O)Cc1ccco1, 1472
aminomethyl: NCCC(=O)OCC=O, NCCC(=O)O[CH-]C=O, 1475
phenyl: O=CCOC(=O)Cc1ccccc1, O=C[CH-]OC(=O)Cc1ccccc1, 1478
H: CC(=O)OCC=O, CC(=O)O[CH-]C=O, 1481
ethynyl: C#CCC(=O)OCC=O, C#CCC(=O)O[CH-]C=O, 1481
methylthio: CSCC(=O)OCC=O, CSCC(=O)O[CH-]C=O, 1482
fluoro: O=CCOC(=O)CF, O=C[CH-]OC(=O)CF, 1483
methylperoxy: COOCC(=O)OCC=O, COOCC(=O)O[CH-]C=O, 1488
vinyl: C=CCC(=O)OCC=O, C=CCC(=O)O[CH-]C=O, 1488

formyl: CC(=O)Nc1cc(C=O)[nH]n1, CC(=O)Nc1cc(C=O)[n-]n1, 1394
trifluoromethoxy: CC(=O)Nc1cc(OC(F)(F)F)[nH]n1, CC(=O)Nc1cc(OC(F)(F)F)[n-]n1, 1395
bromo: CC(=O)Nc1cc(Br)[nH]n1, CC(=O)Nc1cc(Br)[n-]n1, 1406
cyanomethyl: CC(=O)Nc1cc(CC#N)[nH]n1, CC(=O)Nc1cc(CC#N)[n-]n1, 1407
ethynyl: C#Cc1cc(NC(C)=O)n[nH]1, C#Cc1cc(NC(C)=O)n[n-]1, 1420
methylthio: CSc1cc(NC(C)=O)n[nH]1, CSc1cc(NC(C)=O)n[n-]1, 1423
mercapto: CC(=O)Nc1cc(S)[nH]n1, CC(=O)Nc1cc(S)[n-]n1, 1425
aminomethyl: CC(=O)Nc1cc(CN)[nH]n1, CC(=O)Nc1cc(CN)[n-]n1, 1440
dimethylamino: CC(=O)Nc1cc(N(C)C)[nH]n1, CC(=O)Nc1cc(N(C)C)[n-]n1, 1441
tert-butyl: CC(=O)Nc1cc(C(C)(C)C)[nH]n1, CC(=O)Nc1cc(C(C)(C)C)[n-]n1, 1445
H: CC(=O)Nc1cc[nH]n1, CC(=O)Nc1cc[n-]n1, 1449
methyl: CC(=O)Nc1cc(C)[nH]n1, CC(=O)Nc1cc(C)[n-]n1, 1449